**Binding of pairs of molecules (calculated, isolated molecules, best geometry found, against the relaxed molecules far apart, ±0.004 eV)**

pair: energy gained on contact (eV), closest contact
- c1cc[nH]c1 (pyrrole) with CCCC (butane): 0.141, H···H 2.74 Å